# Bond strengths (calculated, gas phase, 298.15 K, some bonds left out, ±1.9 kJ/mol)

## CCn1ccc(C)c1

| bond | radicals formed | bond dissociation enthalpy (kJ/mol) |
| --- | --- | --- |
| C-H | CCn1[c]c(C)cc1 + [H] (hydrogen atom) | 500.3 |
| C-H | CCn1[c]cc(C)c1 + [H] (hydrogen atom) | 499.1 |
| C-H | CCn1c[c]c(C)c1 + [H] (hydrogen atom) | 497.8 |
| C-C | CCn1c[c]cc1 + [CH3] (methyl radical) | 455.8 |
| C-H | [CH2]Cn1ccc(C)c1 + [H] (hydrogen atom) | 427.9 |
| C-H | C[CH]n1ccc(C)c1 + [H] (hydrogen atom) | 383.9 |
| C-H | [CH2]c1ccn(CC)c1 + [H] (hydrogen atom) | 375.7 |
| C-C | [CH3] (methyl radical) + [CH2]n1ccc(C)c1 | 346.2 |
| C-N | [CH2]C (ethyl radical) + CC1=C[N]C=C1 | 326.9 |

## CCn1ccc(S)n1

| bond | radicals formed | bond dissociation enthalpy (kJ/mol) |
| --- | --- | --- |
| C-H | CCn1c[c]c(S)n1 + [H] (hydrogen atom) | 507.0 |
| C-H | CCn1[c]cc(S)n1 + [H] (hydrogen atom) | 498.7 |
| C-H | [CH2]Cn1ccc(S)n1 + [H] (hydrogen atom) | 430.5 |
| C-S | CCn1cc[c]n1 + [SH] (sulfanyl radical) | 385.7 |
| C-H | C[CH]n1ccc(S)n1 + [H] (hydrogen atom) | 385.6 |
| C-N | [CH2]C (ethyl radical) + SC1=N[N]C=C1 | 360.6 |
| C-C | [CH3] (methyl radical) + [CH2]n1ccc(S)n1 | 350.9 |
| S-H | CCn1ccc([S])n1 + [H] (hydrogen atom) | 334.2 |

## CCn1cccc1C

| bond | radicals formed | bond dissociation enthalpy (kJ/mol) |
| --- | --- | --- |
| C-H | CCn1[c]ccc1C + [H] (hydrogen atom) | 499.6 |
| C-H | CCn1c[c]cc1C + [H] (hydrogen atom) | 498.3 |
| C-H | CCn1cc[c]c1C + [H] (hydrogen atom) | 498.1 |
| C-C | CCn1[c]ccc1 + [CH3] (methyl radical) | 463.3 |
| C-H | [CH2]Cn1cccc1C + [H] (hydrogen atom) | 427.4 |
| C-H | C[CH]n1cccc1C + [H] (hydrogen atom) | 383.5 |
| C-H | [CH2]c1cccn1CC + [H] (hydrogen atom) | 361.6 |
| C-C | [CH3] (methyl radical) + [CH2]n1cccc1C | 345.6 |